# Computed proton affinities (isolated molecules, 298.15 K, ±0.02 eV)

## CN(C)C1(Cl)CCC1N

| ion formed | atom | proton affinity (eV) |
| --- | --- | --- |
| C[NH+](C)C1(Cl)CCC1N | N | 9.750 |
| CN(C)C1(Cl)CCC1[NH3+] | N | 9.581 |

## CC(C)(C)C(NC(=O)c1ccccc1)[N+](=O)[O-]

| ion formed | atom | proton affinity (eV) |
| --- | --- | --- |
| CC(C)(C)C(NC(=[OH+])c1ccccc1)[N+](=O)[O-] | O | 9.111 |